**Calculated geometry (isolated molecules, Å, at the energy minimum)**

22
C10H10N2
H 0.448 -1.084 -0.668
H -0.216 1.781 2.453
H -2.627 -2.799 -0.115
H 2.120 1.314 1.526
N 2.385 -1.186 -2.990
H -2.469 0.828 2.820
H -1.206 -2.747 -0.982
C -1.832 0.423 2.046
C 0.252 0.444 0.835
H -3.277 -1.043 1.432
C 2.032 -0.188 -2.526
C 2.187 1.274 -0.543
C 1.573 1.056 -1.902
H 0.486 1.013 -1.831
C 1.586 1.030 0.627
C -2.289 -0.632 1.268
H 3.184 1.693 -0.536
C -0.568 0.960 1.843
N -1.931 -2.209 -0.538
C -1.471 -1.176 0.276
H 1.834 1.880 -2.565
C -0.202 -0.632 0.071

Structure: N#CC/C=C\c1cccc(N)c1